Bonds broken and formed, calculated (isolated molecules, 298.15 K, bond dissociation enthalpies in kcal/mol, ±0.6 kcal/mol)

ClN1CCOC(Br)C1 + [H][H] -> Cl + BrC1CNCCO1
Broken: Cl-N in ClN1CCOC(Br)C1 55.1, H-H in [H][H] 104.1
Formed: Cl-H in Cl 103.0, N-H in BrC1CNCCO1 97.2
ΔH = 159.2 - 200.2 = -41.0 kcal/mol

ClN1CCOC(c2ccccc2)C1 + F -> FC1CN(Cl)CCO1 + c1ccccc1
Broken: C-C in ClN1CCOC(c2ccccc2)C1 100.0, F-H in F 136.3
Formed: C-F in FC1CN(Cl)CCO1 116.8, C-H in c1ccccc1 112.6
ΔH = 236.3 - 229.4 = 6.9 kcal/mol

FC(F)(F)C1CN(c2ccccc2)CCO1 + S -> FC(F)(F)C1CN(S)CCO1 + c1ccccc1
Broken: N-C in FC(F)(F)C1CN(c2ccccc2)CCO1 95.7, S-H in S 90.9
Formed: N-S in FC(F)(F)C1CN(S)CCO1 62.7, C-H in c1ccccc1 112.6
ΔH = 186.6 - 175.3 = 11.3 kcal/mol

FC(F)(F)N1CCOC(Br)C1 + Br -> BrBr + FC(F)(F)N1CCOCC1
Broken: Br-C in FC(F)(F)N1CCOC(Br)C1 67.6, Br-H in Br 87.2
Formed: Br-Br in BrBr 46.0, C-H in FC(F)(F)N1CCOCC1 97.6
ΔH = 154.8 - 143.6 = 11.2 kcal/mol

FC(F)(F)N1CCOC(c2ccccc2)C1 + S -> SN1CCOC(c2ccccc2)C1 + FC(F)F
Broken: N-C in FC(F)(F)N1CCOC(c2ccccc2)C1 94.5, S-H in S 90.9
Formed: N-S in SN1CCOC(c2ccccc2)C1 60.2, C-H in FC(F)F 106.6
ΔH = 185.4 - 166.8 = 18.6 kcal/mol